Conformers (calculated, gas phase, atoms numbered as in the SMILES, hydrogens last, ±0.004 eV):

CC[SiH2]N

conformer	shape	energy above the lowest (eV)
1	C1-C2-Si3-N4 59°; C2-Si3-N4-H12 159°	0.000
2	C1-C2-Si3-N4 -179°; C2-Si3-N4-H12 57°	0.002
3	C1-C2-Si3-N4 60°; C2-Si3-N4-H12 -76°	0.003
4	C1-C2-Si3-N4 180°; C2-Si3-N4-H12 -74°	0.006

CC[SiH2][N+](=O)[O-]

conformer	shape	energy above the lowest (eV)
1	C1-C2-Si3-N4 61°; C2-Si3-N4-O5 -157°	0.000
2	C1-C2-Si3-N4 -180°; C2-Si3-N4-O5 180°	0.025
3	C1-C2-Si3-N4 -180°; C2-Si3-N4-O5 -87°	0.038

CC[SiH2]c1ccc(C)cc1

conformer	shape	energy above the lowest (eV)
1	C1-C2-Si3-C4 -60°; C2-Si3-C4-C5 -81°	0.000
2	C1-C2-Si3-C4 -179°; C2-Si3-C4-C5 -89°	0.014

CC[SiH2]c1ccc(N)cc1

conformer	shape	energy above the lowest (eV)
1	C1-C2-Si3-C4 60°; C2-Si3-C4-C5 -98°; C6-C7-N8-H20 -157°	0.000
2	C1-C2-Si3-C4 -58°; C2-Si3-C4-C5 -95°; C6-C7-N8-H20 -26°	0.001
3	C1-C2-Si3-C4 -180°; C2-Si3-C4-C5 -89°; C6-C7-N8-H20 -26°	0.014
4	C1-C2-Si3-C4 -179°; C2-Si3-C4-C5 -120°; C6-C7-N8-H20 -26°	0.016

CC[SiH2]c1ccco1

conformer	shape	energy above the lowest (eV)
1	C1-C2-Si3-C4 57°; C2-Si3-C4-C5 -122°	0.000
2	C1-C2-Si3-C4 -60°; C2-Si3-C4-C5 -114°	0.010
3	C1-C2-Si3-C4 179°; C2-Si3-C4-C5 123°	0.016

CN(C)C[SiH2]Br

conformer	shape	energy above the lowest (eV)
1	C1-N2-C4-Si5 -86°; N2-C4-Si5-Br6 172°	0.000
2	C1-N2-C4-Si5 66°; N2-C4-Si5-Br6 -91°	0.026
3	C1-N2-C4-Si5 -162°; N2-C4-Si5-Br6 65°	0.032
4	C1-N2-C4-Si5 63°; N2-C4-Si5-Br6 -180°	0.093
5	C1-N2-C4-Si5 -56°; N2-C4-Si5-Br6 86°	0.099